A relaxed molecule: calculated positions (Å); atoms in the order of the SMILES, hydrogens last

## OCC[C@@H]1C[C@H]1/C=C/Cc1ccccc1

atom x y z
O1 -4.662 3.517 1.134
C2 -3.427 3.112 0.564
C3 -3.147 1.633 0.761
C4 -1.862 1.214 0.099
C5 -1.858 0.902 -1.367
C6 -1.686 -0.212 -0.359
C7 -0.370 -0.857 -0.222
C8 -0.193 -2.146 0.074
C9 1.138 -2.837 0.222
C10 2.322 -1.938 0.003
C11 2.853 -1.758 -1.273
C12 3.925 -0.898 -1.485
C13 4.483 -0.203 -0.416
C14 3.961 -0.375 0.861
C15 2.888 -1.235 1.067
H16 -4.617 3.367 2.079
H17 -3.504 3.335 -0.499
H18 -2.600 3.706 0.965
H19 -3.105 1.412 1.833
H20 -3.980 1.061 0.348
H21 -0.966 1.685 0.483
H22 -2.801 0.954 -1.892
H23 -0.991 1.176 -1.950
H24 -2.542 -0.859 -0.214
H25 0.495 -0.220 -0.378
H26 -1.067 -2.772 0.227
H27 1.181 -3.672 -0.482
H28 1.196 -3.280 1.219
H29 2.419 -2.297 -2.106
H30 4.326 -0.774 -2.480
H31 5.319 0.461 -0.578
H32 4.391 0.159 1.697
H33 2.482 -1.362 2.062

Bonds of each atom but hydrogen, with their lengths:
O1: C2 1.419, H16 0.958
C2: O1 1.419, C3 1.518, H17 1.089, H18 1.094
C3: C2 1.518, C4 1.505, H19 1.095, H20 1.092
C4: C3 1.505, C5 1.499, C6 1.508, H21 1.083
C5: C4 1.499, C6 1.512, H22 1.081, H23 1.080
C6: C4 1.508, C5 1.512, C7 1.472, H24 1.083
C7: C6 1.472, C8 1.334, H25 1.086
C8: C7 1.334, C9 1.507, H26 1.086
C9: C8 1.507, C10 1.503, H27 1.093, H28 1.093
C10: C9 1.503, C11 1.394, C15 1.395
C11: C10 1.394, C12 1.391, H29 1.083
C12: C11 1.391, C13 1.392, H30 1.080
C13: C12 1.392, C14 1.390, H31 1.080
C14: C13 1.390, C15 1.390, H32 1.081
C15: C10 1.395, C14 1.390, H33 1.082

Angles: O1–C2–C3 113°, C2–C3–C4 112°, C3–C4–C5 119°, C3–C4–C6 120°, C5–C4–C6 60°, C4–C5–C6 60°, C4–C6–C5 60°, C4–C6–C7 119°, C5–C6–C7 119°, C6–C7–C8 124°, C7–C8–C9 126°, C8–C9–C10 114°, C9–C10–C11 121°, C9–C10–C15 121°, C11–C10–C15 119°, C10–C11–C12 121°, C11–C12–C13 120°, C12–C13–C14 120°, C13–C14–C15 120°, C10–C15–C14 121°

C7=C8 E: C6 and C9 on opposite sides